Conformers, computed (isolated molecules, atoms numbered as in the SMILES, hydrogens last, ±0.1 kcal/mol)

CC(=O)C(=O)Cc1ccccc1:

| conformer | shape | relative energy (kcal/mol) |
| --- | --- | --- |
| 1 | C1-C2-C4-O5 13°; C2-C4-C6-C7 79°; C4-C6-C7-C8 80° | 0.00 |
| 2 | C1-C2-C4-O5 12°; C2-C4-C6-C7 77°; C4-C6-C7-C8 76° | 0.01 |
| 3 | C1-C2-C4-O5 0°; C2-C4-C6-C7 180°; C4-C6-C7-C8 -89° | 1.25 |
| 4 | C1-C2-C4-O5 0°; C2-C4-C6-C7 -169°; C4-C6-C7-C8 109° | 1.29 |

pyruvic acid (CC(=O)C(=O)O):

| conformer | shape | relative energy (kcal/mol) |
| --- | --- | --- |
| 1 | C1-C2-C4-O5 1°; C2-C4-O6-H10 0°; hydrogen bond O6-H···O3 2.02 Å | 0.00 |
| 2 | C1-C2-C4-O5 -1°; C2-C4-O6-H10 180° | 2.79 |
| 3 | C1-C2-C4-O5 179°; C2-C4-O6-H10 -180° | 4.40 |

CC(=O)CC(=O)C#N:

| conformer | shape | relative energy (kcal/mol) |
| --- | --- | --- |
| 1 | C1-C2-C4-C5 172°; C2-C4-C5-O6 111° | 0.00 |
| 2 | C1-C2-C4-C5 78°; C2-C4-C5-O6 -87° | 0.81 |

CC(=O)CC(=O)CC(F)F:

| conformer | shape | relative energy (kcal/mol) |
| --- | --- | --- |
| 1 | C1-C2-C4-C5 -89°; C2-C4-C5-O6 96°; C4-C5-C7-C8 161°; C5-C7-C8-F9 -72° | 0.00 |
| 2 | C1-C2-C4-C5 -173°; C2-C4-C5-O6 115°; C4-C5-C7-C8 -126°; C5-C7-C8-F9 66° | 0.24 |
| 3 | C1-C2-C4-C5 177°; C2-C4-C5-O6 -115°; C4-C5-C7-C8 105°; C5-C7-C8-F9 179° | 0.24 |
| 4 | C1-C2-C4-C5 167°; C2-C4-C5-O6 121°; C4-C5-C7-C8 -45°; C5-C7-C8-F9 -49° | 0.26 |
| 5 | C1-C2-C4-C5 146°; C2-C4-C5-O6 -115°; C4-C5-C7-C8 33°; C5-C7-C8-F9 174° | 0.84 |

CC(=O)CC(=O)CC1CC1:

| conformer | shape | relative energy (kcal/mol) |
| --- | --- | --- |
| 1 | C1-C2-C4-C5 89°; C2-C4-C5-O6 -90°; C4-C5-C7-C8 -166°; C5-C7-C8-C9 156° | 0.00 |
| 2 | C1-C2-C4-C5 89°; C2-C4-C5-O6 -101°; C4-C5-C7-C8 61°; C5-C7-C8-C9 -160° | 0.15 |
| 3 | C1-C2-C4-C5 -58°; C2-C4-C5-O6 86°; C4-C5-C7-C8 57°; C5-C7-C8-C9 143° | 0.39 |
| 4 | C1-C2-C4-C5 -86°; C2-C4-C5-O6 91°; C4-C5-C7-C8 -74°; C5-C7-C8-C9 -145° | 0.74 |
| 5 | C1-C2-C4-C5 -175°; C2-C4-C5-O6 113°; C4-C5-C7-C8 -47°; C5-C7-C8-C9 159° | 0.84 |

CC(=O)CC(=O)Cc1ccc(C#N)cc1:

| conformer | shape | relative energy (kcal/mol) |
| --- | --- | --- |
| 1 | C1-C2-C4-C5 98°; C2-C4-C5-O6 -105°; C4-C5-C7-C8 62°; C5-C7-C8-C9 78° | 0.00 |
| 2 | C1-C2-C4-C5 95°; C2-C4-C5-O6 -101°; C4-C5-C7-C8 68°; C5-C7-C8-C9 72° | 0.06 |
| 3 | C1-C2-C4-C5 -81°; C2-C4-C5-O6 128°; C4-C5-C7-C8 96°; C5-C7-C8-C9 63° | 0.18 |
| 4 | C1-C2-C4-C5 167°; C2-C4-C5-O6 124°; C4-C5-C7-C8 -35°; C5-C7-C8-C9 -74° | 0.24 |
| 5 | C1-C2-C4-C5 175°; C2-C4-C5-O6 -119°; C4-C5-C7-C8 41°; C5-C7-C8-C9 74° | 0.33 |